Geometry, calculated (isolated molecules, Å, at the energy minimum):

CO[C@]1(C(C)=O)CC[C@H](S)C[C@H]2OCSC[C@H]21, C12H20O3S2

Rotational constants (GHz): 0.438, 0.376, 0.238

37
C12H20O3S2
C 1.9522 -0.4667 2.3765
O 0.9743 0.2721 1.6674
C 0.0777 -0.5199 0.8891
C -0.7589 -1.3871 1.8541
C -1.3176 -0.7081 3.0784
O -0.9739 -2.5550 1.6164
C 0.8251 -1.4188 -0.1019
C 1.9221 -0.6745 -0.8679
C 1.4712 -0.0835 -2.1998
S 2.6474 1.1864 -2.7795
C 0.0854 0.5661 -2.1617
C -0.2189 1.3421 -0.8770
O -1.0418 2.4814 -1.1514
C -2.2873 2.1681 -1.7096
S -3.3781 1.2498 -0.5926
C -2.2111 -0.0752 -0.1961
C -0.8710 0.5148 0.2471
H 1.5091 -1.2855 2.9510
H 2.7114 -0.8825 1.7117
H 2.4256 0.2301 3.0623
H -0.5249 -0.2423 3.6599
H -1.9985 0.0913 2.7825
H -1.8517 -1.4403 3.6759
H 1.2571 -2.2491 0.4554
H 0.1025 -1.8795 -0.7773
H 2.3118 0.1306 -0.2452
H 2.7565 -1.3508 -1.0612
H 1.4466 -0.8693 -2.9544
H 3.7603 0.4739 -2.5676
H 0.0003 1.2598 -3.0004
H -0.6575 -0.2126 -2.3351
H 0.7027 1.7790 -0.4949
H -2.7892 3.1084 -1.9205
H -2.1769 1.6060 -2.6391
H -2.1097 -0.7578 -1.0393
H -2.6884 -0.6368 0.6053
H -1.0839 1.2356 1.0393

COc1cc(Cc2nnc(C(F)F)o2)nc2ccccc12, C14H11F2N3O2

Rotational constants (GHz): 0.526, 0.160, 0.147

32
C14H11F2N3O2
C 3.1235 -1.5185 0.3978
O 2.1142 -1.9505 -0.5035
C 1.1459 -1.0653 -0.7970
C 1.0789 0.2176 -0.3162
C -0.0087 1.0325 -0.7178
C -0.0754 2.4547 -0.2026
C 0.0025 2.5065 1.2759
N 1.0292 2.7672 2.0147
N 0.6020 2.6217 3.3399
C -0.6371 2.2884 3.2649
C -1.5441 2.0265 4.4156
F -2.5972 2.8736 4.3798
F -2.0347 0.7685 4.3446
O -1.1009 2.1902 2.0034
N -0.9708 0.6542 -1.5200
C -0.9094 -0.6242 -2.0061
C -1.9388 -1.0512 -2.8745
C -1.9299 -2.3231 -3.3894
C -0.8936 -3.2215 -3.0602
C 0.1190 -2.8332 -2.2183
C 0.1256 -1.5281 -1.6783
H 2.6906 -1.2436 1.3597
H 3.7912 -2.3634 0.5225
H 3.6728 -0.6710 -0.0122
H 1.8210 0.6248 0.3538
H -1.0057 2.8985 -0.5482
H 0.7638 3.0329 -0.5877
H -1.0077 2.1540 5.3524
H -2.7216 -0.3452 -3.1107
H -2.7222 -2.6419 -4.0517
H -0.9000 -4.2201 -3.4727
H 0.9177 -3.5111 -1.9578